# Bonds broken and formed (calculated, isolated molecules, 298.15 K, bond dissociation enthalpies in kJ/mol, machine-learned potential, ±2 kJ/mol)

C#CCCOC(=S)CS(C)=O + ClCl → Cl + C#CCCOC(=S)CS(=O)CCl; broken H-C in C#CCCOC(=S)CS(C)=O 422.9, Cl-Cl in ClCl 242.0; formed H-Cl in Cl 431.1, C-Cl in C#CCCOC(=S)CS(=O)CCl 336.8; ΔH 664.9 - 767.9 = -103.0 kJ/mol